**Electron affinities of radicals (calculated, isolated molecules, 298.15 K, machine-learned potential, ±0.5 kcal/mol)**

radical                  anion                     electron affinity (kcal/mol)
N#C[CH]C1C=C1C1CC1       N#C[CH-]C1C=C1C1CC1       30.8
N#C[CH]C1C=C1            N#C[CH-]C1C=C1            32.8
N#C[CH]C1C=C1c1ccccc1    N#C[CH-]C1C=C1c1ccccc1    35.5
N#C[CH]C1C=C1B(O)O       N#C[CH-]C1C=C1B(O)O       41.4
N#Cc1ccc(C2C=C2[NH])cc1  N#Cc1ccc(C2C=C2[NH-])cc1  54.2
N#C[CH]C1=CC1c1ccncc1    N#C[CH-]C1=CC1c1ccncc1    57.5
N#CCC1C=C1B([O])O        N#CCC1C=C1B([O-])O        77.5